Geometry and vibrations (calculated, isolated molecules, Å, at the energy minimum)

C#CCC(=O)CCC(=O)C1CC1, C10H12O2

Harmonic vibrations (cm^-1): 23, 40, 53, 59, 95, 123, 187, 239, 270, 305, 316, 327, 414, 438, 503, 558, 636, 644, 658, 697, 756, 768, 810, 840, 868, 885, 914, 970, 981, 1000, 1050, 1059, 1096, 1105, 1119, 1128, 1157, 1211, 1215, 1221, 1226, 1257, 1305, 1366, 1400, 1438, 1447, 1458, 1462, 1465, 1501, 1749, 1780, 2178, 3046, 3047, 3059, 3091, 3117, 3122, 3153, 3156, 3190, 3247, 3260, 3464
Zero-point energy: 513 kJ/mol
Entropy at 298.15 K (vibrations below 60 cm^-1 counted as 60): 473.1 J/(mol K)
Rotational constants (GHz): 2.356, 0.425, 0.419

24
C10H12O2
C 0.05 -4.16 2.44
C -0.15 -3.60 1.39
C -0.37 -2.91 0.12
C 0.64 -1.80 -0.12
O 1.20 -1.69 -1.19
C 0.89 -0.83 1.01
C 1.13 0.57 0.48
C -0.10 1.10 -0.21
O -1.12 0.44 -0.30
C -0.00 2.46 -0.79
C -1.27 3.29 -0.83
C -0.74 2.70 -2.09
H 0.23 -4.66 3.36
H -1.35 -2.44 0.12
H -0.32 -3.61 -0.72
H 1.77 -1.19 1.56
H 0.06 -0.86 1.71
H 1.95 0.58 -0.24
H 1.40 1.26 1.28
H 0.93 2.98 -0.65
H -2.14 2.82 -0.39
H -1.16 4.35 -0.67
H -1.26 1.84 -2.49
H -0.27 3.36 -2.80

O=C1N[C@H](c2ccncc2)[C@H]1C1CC1, C11H12N2O

Harmonic vibrations (cm^-1): 29, 46, 64, 87, 157, 175, 222, 250, 338, 362, 383, 391, 453, 511, 580, 628, 674, 705, 744, 759, 800, 815, 826, 838, 867, 890, 927, 936, 982, 1004, 1006, 1009, 1027, 1055, 1061, 1088, 1093, 1106, 1127, 1142, 1176, 1207, 1210, 1231, 1237, 1242, 1256, 1272, 1340, 1351, 1386, 1398, 1413, 1448, 1474, 1518, 1531, 1613, 1649, 1849, 3060, 3080, 3142, 3152, 3157, 3170, 3175, 3188, 3199, 3231, 3250, 3613
Zero-point energy: 559 kJ/mol
Entropy at 298.15 K (vibrations below 60 cm^-1 counted as 60): 457.7 J/(mol K)
Rotational constants (GHz): 1.583, 0.399, 0.348

26
C11H12N2O
O 0.38 1.09 -3.03
C 0.23 0.51 -2.00
N -0.17 -0.77 -1.71
C 0.06 -0.68 -0.26
C -1.12 -0.96 0.62
C -0.93 -1.37 1.93
C -2.04 -1.57 2.74
N -3.30 -1.39 2.34
C -3.47 -1.00 1.07
C -2.43 -0.77 0.18
C 0.41 0.83 -0.50
C 1.77 1.29 -0.07
C 3.00 0.83 -0.81
C 2.54 2.26 -0.92
H -0.32 -1.57 -2.31
H 0.93 -1.24 0.07
H 0.06 -1.54 2.32
H -1.92 -1.89 3.77
H -4.50 -0.87 0.75
H -2.64 -0.46 -0.83
H -0.37 1.49 -0.14
H 1.89 1.40 1.00
H 3.88 0.61 -0.24
H 2.85 0.20 -1.68
H 2.09 2.55 -1.86
H 3.13 3.01 -0.42

O=C1N[C@H](c2ccncc2)[C@@H]1C1CC1, C11H12N2O

Harmonic vibrations (cm^-1): 33, 58, 69, 93, 148, 176, 219, 273, 346, 366, 382, 395, 487, 511, 572, 616, 675, 708, 750, 758, 791, 804, 823, 837, 873, 891, 930, 931, 979, 987, 1005, 1008, 1020, 1056, 1065, 1088, 1090, 1106, 1123, 1140, 1180, 1195, 1206, 1230, 1239, 1243, 1273, 1286, 1333, 1352, 1383, 1399, 1412, 1446, 1474, 1518, 1532, 1612, 1649, 1850, 3054, 3081, 3145, 3150, 3156, 3169, 3174, 3186, 3205, 3233, 3247, 3612
Zero-point energy: 559 kJ/mol
Entropy at 298.15 K (vibrations below 60 cm^-1 counted as 60): 454.7 J/(mol K)
Rotational constants (GHz): 1.332, 0.496, 0.446

26
C11H12N2O
O 1.55 -1.00 -2.99
C 1.49 -0.54 -1.87
N 1.93 -1.00 -0.66
C 1.53 0.18 0.10
C 0.58 -0.06 1.24
C -0.09 -1.26 1.43
C -0.97 -1.38 2.50
N -1.22 -0.40 3.37
C -0.57 0.75 3.19
C 0.34 0.97 2.16
C 0.91 0.73 -1.23
C -0.57 0.91 -1.31
C -1.27 0.71 -2.63
C -1.48 -0.27 -1.50
H 2.56 -1.75 -0.44
H 2.37 0.77 0.44
H 0.06 -2.09 0.75
H -1.50 -2.31 2.66
H -0.77 1.53 3.90
H 0.84 1.92 2.07
H 1.44 1.62 -1.59
H -0.96 1.71 -0.69
H -0.67 0.37 -3.45
H -2.08 1.38 -2.88
H -1.03 -1.24 -1.61
H -2.43 -0.26 -0.98